**Computed reaction enthalpies from bond strengths (isolated molecules, 298.15 K, bond dissociation enthalpies in kJ/mol, ±2 kJ/mol)**

COC(=O)c1cc(C#N)ccn1 + Cl → N#Cc1ccnc(Cl)c1 + COC=O; broken C-C in COC(=O)c1cc(C#N)ccn1 419, Cl-H in Cl 431; formed C-Cl in N#Cc1ccnc(Cl)c1 387, C-H in COC=O 416; ΔH 850 - 803 = 47 kJ/mol